Reaction enthalpies from bond strengths (computed, isolated molecules, 298.15 K, bond dissociation enthalpies in kcal/mol, ±0.5 kcal/mol)

N#Cc1coc(Br)n1 + [H][H] -> Br + N#Cc1cocn1; broken Br-C in N#Cc1coc(Br)n1 84.4, H-H in [H][H] 104.1; formed Br-H in Br 87.2, C-H in N#Cc1cocn1 120.3; ΔH 188.5 - 207.5 = -19.0 kcal/mol

CN(C)CN(C)N=O + C -> CN(C)C + CN(C)N=O; broken N-C in CN(C)CN(C)N=O 71.8, C-H in C 104.7; formed N-C in CN(C)C 78.8, C-H in CN(C)N=O 89.7; ΔH 176.5 - 168.5 = 8.0 kcal/mol